**Bonds broken and formed, computed (gas phase, 298.15 K, bond dissociation enthalpies in kcal/mol, ±0.6 kcal/mol)**

CS(=O)(=O)c1cccc(NCS)c1 + hydrogen bromide (Br) → CS(=O)(=O)c1cccc(Br)c1 + NCS: ΔH 7.1 kcal/mol
  broken: C-N in CS(=O)(=O)c1cccc(NCS)c1 102.1, Br-H in hydrogen bromide (Br) 87.2
  formed: C-Br in CS(=O)(=O)c1cccc(Br)c1 81.5, N-H in NCS 100.7